Heats of reaction, computed (gas phase, 298.15 K, machine-learned potential, ±0.6 kcal/mol)

reaction,heat of reaction (kcal/mol)
O=C(O)COC(=O)CC1CC1 + C -> CC(=O)OCC(=O)O + CC1CC1,2.4
O=C(O)COC(=O)CC1CC1 + C -> CCC1CC1 + O=COCC(=O)O,10.1
O=C(O)COC(=O)CC1CC1 -> COC(=O)CC1CC1 + O=C=O,-7.5
O=C(O)COC(=O)CC1CC1 + ClCl -> O=C(O)COC(=O)CC1(Cl)CC1 + Cl,-28.8
O=C(O)COC(=O)CC1CC1 + [H][H] -> CC(C)CC(=O)OCC(=O)O,-38.6
O=C(O)COC(=O)CC1CC1 + CO -> COC(=O)COC(=O)CC1CC1 + O,-5.2
O=C(O)COC(=O)CC1CC1 + O -> O=C(O)CC1CC1 + O=C(O)CO,1.5
O=C(O)COC(=O)CC1CC1 + ClCl -> O=C(O)COC(=O)C(Cl)C1CC1 + Cl,-25.6
O=C(O)COC(=O)CCO + ClCl -> O=C(O)COC(=O)CC(O)Cl + Cl,-32.6
O=C(O)COC(=O)CCO -> COC(=O)CCO + O=C=O,-8.0
O=C(O)COC(=O)CCO + ClCl -> O=C(CCO)OC(Cl)C(=O)O + Cl,-24.0
O=C(O)COC(=O)CCO + CN -> CNC(=O)COC(=O)CCO + O,-8.1
O=C(O)COC(=O)CCO + CO -> COC(=O)COC(=O)CCO + O,-6.1
O=C(O)COC(=O)CCO -> O=CCC(=O)OCC(=O)O + [H][H],21.1
O=C(O)COC(=O)CCO + O -> O=C(O)CCO + O=C(O)CO,1.2
O=C(O)COC(=O)CCO + C -> CCOC(=O)CCO + O=CO,5.5
O=C(O)COC(=O)CF + C -> CCF + O=COCC(=O)O,3.9
O=C(O)COC(=O)CF + O -> O=C(O)CF + O=C(O)CO,1.3
O=C(O)COC(=O)CF + CO -> COC(=O)COC(=O)CF + O,-5.3
O=C(O)COC(=O)CF + ClCl -> O=C(O)COC(=O)C(F)Cl + Cl,-26.5
O=C(O)COC(=O)CF + C -> CC(=O)OCC(=O)O + CF,-0.2
O=C(O)COC(=O)CF + CN -> CNC(=O)COC(=O)CF + O,-8.6
O=C(O)COC(=O)CF + ClCl -> O=C(CF)OC(Cl)C(=O)O + Cl,-23.8
O=C(O)COC(=O)CF -> COC(=O)CF + O=C=O,-8.0
O=CCC(=O)OCC1CC1 + CO -> COC(O)CC(=O)OCC1CC1,-15.8
O=CCC(=O)OCC1CC1 + NO -> O=C(CC=NO)OCC1CC1 + O,-13.7
O=CCC(=O)OCC1CC1 + C#N -> N#CC(O)CC(=O)OCC1CC1,-15.4
O=CCC(=O)OCC1CC1 + [H][H] -> CCCCOC(=O)CC=O,-35.9
O=CCC(=O)OCC1CC1 + [H][H] -> CC(C)COC(=O)CC=O,-38.1
O=CCC(=O)OCC1CC1 + ClCl -> O=CCC(=O)OCC1CC1Cl + Cl,-28.0
O=CCC(=O)OCC1CC1 + C -> CC(=O)OCC1CC1 + CC=O,-0.2
O=CCC(=O)OCC1CC1 + C -> C=O + CCC(=O)OCC1CC1,8.0